Tautomeric equilibria (calculated, gas phase, 298.15 K, from a machine-learned potential, ±1.7 kJ/mol)

{"tautomer_a": "O=C(O)CC=C=CCO", "tautomer_b": "OCC=C=CC=C(O)O", "delta_h_a_to_b_kj_per_mol": 74.2, "delta_g_a_to_b_kj_per_mol": 76.7, "b_at_equilibrium": "<1"}
{"tautomer_a": "CC(=O)NC1COOC1", "tautomer_b": "CC(O)=NC1COOC1", "delta_h_a_to_b_kj_per_mol": 49.5, "delta_g_a_to_b_kj_per_mol": 52.4, "b_at_equilibrium": "<1"}
{"tautomer_a": "CC(=O)NC1COOC1", "tautomer_b": "C=C(O)NC1COOC1", "delta_h_a_to_b_kj_per_mol": 98.4, "delta_g_a_to_b_kj_per_mol": 104.1, "b_at_equilibrium": "<1"}